# Conformers, computed (isolated molecules, atoms numbered as in the SMILES, hydrogens last, ±0.4 kJ/mol)

## C#CC[C@H](CO)C(=O)OC

conformer	shape	energy above the lowest (kJ/mol)
1	C2-C3-C4-C5 66°; C3-C4-C5-O6 174°; C4-C5-O6-H17 67°; C3-C4-C7-O8 131°; C4-C7-O9-C10 180°; hydrogen bond O6-H···O8 2.12 Å	0.0
2	C2-C3-C4-C5 -61°; C3-C4-C5-O6 178°; C4-C5-O6-H17 69°; C3-C4-C7-O8 120°; C4-C7-O9-C10 -180°; hydrogen bond O6-H···O8 2.17 Å	2.0
3	C2-C3-C4-C5 -66°; C3-C4-C5-O6 164°; C4-C5-O6-H17 52°; C3-C4-C7-O8 4°; C4-C7-O9-C10 -179°	6.9
4	C2-C3-C4-C5 82°; C3-C4-C5-O6 -57°; C4-C5-O6-H17 -62°; C3-C4-C7-O8 116°; C4-C7-O9-C10 175°; hydrogen bond O6-H···O8 2.20 Å	8.2
5	C2-C3-C4-C5 -171°; C3-C4-C5-O6 168°; C4-C5-O6-H17 43°; C3-C4-C7-O8 -172°; C4-C7-O9-C10 178°; hydrogen bond O6-H···O8 2.05 Å	9.1

## CC(C)(C)CSCCc1ccccc1

conformer	shape	energy above the lowest (kJ/mol)
1	C1-C2-C5-S6 62°; C2-C5-S6-C7 179°; C5-S6-C7-C8 -91°; S6-C7-C8-C9 62°; C7-C8-C9-C10 -98°	0.0
2	C1-C2-C5-S6 -179°; C2-C5-S6-C7 95°; C5-S6-C7-C8 87°; S6-C7-C8-C9 -66°; C7-C8-C9-C10 101°	0.3
3	C1-C2-C5-S6 180°; C2-C5-S6-C7 99°; C5-S6-C7-C8 75°; S6-C7-C8-C9 -179°; C7-C8-C9-C10 84°	3.2
4	C1-C2-C5-S6 -179°; C2-C5-S6-C7 -97°; C5-S6-C7-C8 -76°; S6-C7-C8-C9 179°; C7-C8-C9-C10 -91°	3.2
5	C1-C2-C5-S6 61°; C2-C5-S6-C7 176°; C5-S6-C7-C8 73°; S6-C7-C8-C9 180°; C7-C8-C9-C10 -89°	4.5

## CC(C)CC(=O)OC(=O)CC(N)=O

conformer	shape	energy above the lowest (kJ/mol)
1	C1-C2-C4-C5 -167°; C2-C4-C5-O6 7°; C4-C5-O7-C8 149°; C5-O7-C8-O9 -25°; O7-C8-C10-C11 160°; hydrogen bond N12-H···O9 1.99 Å	0.0
2	C1-C2-C4-C5 68°; C2-C4-C5-O6 20°; C4-C5-O7-C8 -168°; C5-O7-C8-O9 -136°; O7-C8-C10-C11 139°; hydrogen bond N12-H···O9 2.04 Å	1.3
3	C1-C2-C4-C5 -67°; C2-C4-C5-O6 -18°; C4-C5-O7-C8 -172°; C5-O7-C8-O9 -136°; O7-C8-C10-C11 140°; hydrogen bond N12-H···O9 2.03 Å	1.5
4	C1-C2-C4-C5 -180°; C2-C4-C5-O6 -119°; C4-C5-O7-C8 154°; C5-O7-C8-O9 -31°; O7-C8-C10-C11 167°; hydrogen bond N12-H···O9 1.98 Å	2.1
5	C1-C2-C4-C5 68°; C2-C4-C5-O6 -96°; C4-C5-O7-C8 -170°; C5-O7-C8-O9 -142°; O7-C8-C10-C11 60°	5.5

## CC(C)(C)C/C(O)=C/C(F)F

conformer	shape	energy above the lowest (kJ/mol)
1	C1-C2-C5-C6 61°; C2-C5-C6-O7 -81°; C5-C6-O7-H23 -178°; C6-C8-C9-F10 101°	0.0
2	C1-C2-C5-C6 48°; C2-C5-C6-O7 69°; C5-C6-O7-H23 178°; C6-C8-C9-F10 12°	1.0
3	C1-C2-C5-C6 -61°; C2-C5-C6-O7 -78°; C5-C6-O7-H23 -1°; C6-C8-C9-F10 -125°	4.7
4	C1-C2-C5-C6 63°; C2-C5-C6-O7 178°; C5-C6-O7-H23 177°; C6-C8-C9-F10 17°	14.1
5	C1-C2-C5-C6 -179°; C2-C5-C6-O7 178°; C5-C6-O7-H23 -179°; C6-C8-C9-F10 -119°	14.4

## CC(C)(C)C/C(O)=C\C(F)F

conformer	shape	energy above the lowest (kJ/mol)
1	C1-C2-C5-C6 55°; C2-C5-C6-O7 -86°; C5-C6-O7-H23 179°; C6-C8-C9-F10 -119°	0.0
2	C1-C2-C5-C6 176°; C2-C5-C6-O7 -83°; C5-C6-O7-H23 0°; C6-C8-C9-F10 -118°	5.5
3	C1-C2-C5-C6 -177°; C2-C5-C6-O7 -74°; C5-C6-O7-H23 -179°; C6-C8-C9-F10 -26°	12.7

## OCCCOCOCC(F)F

conformer	shape	energy above the lowest (kJ/mol)
1	H12-O1-C2-C3 -37°; O1-C2-C3-C4 74°; C2-C3-C4-O5 -58°; C3-C4-O5-C6 -179°; C4-O5-C6-O7 -66°; hydrogen bond O1-H···O5 1.97 Å	0.0
2	H12-O1-C2-C3 47°; O1-C2-C3-C4 -74°; C2-C3-C4-O5 60°; C3-C4-O5-C6 -178°; C4-O5-C6-O7 -66°; hydrogen bond O1-H···O5 2.03 Å	2.0
3	H12-O1-C2-C3 179°; O1-C2-C3-C4 175°; C2-C3-C4-O5 64°; C3-C4-O5-C6 175°; C4-O5-C6-O7 70°	7.3
4	H12-O1-C2-C3 178°; O1-C2-C3-C4 178°; C2-C3-C4-O5 65°; C3-C4-O5-C6 -176°; C4-O5-C6-O7 68°	7.7
5	H12-O1-C2-C3 57°; O1-C2-C3-C4 58°; C2-C3-C4-O5 179°; C3-C4-O5-C6 168°; C4-O5-C6-O7 -69°	8.1